Proton affinities, computed (gas phase, 298.15 K, ±0.6 kcal/mol):

CC(=O)CNS(=O)(=O)c1cccc(C#N)c1

ion formed	atom	proton affinity (kcal/mol)
CC(=[OH+])CNS(=O)(=O)c1cccc(C#N)c1	O	200.2
CC(=O)CNS(=O)(=[OH+])c1cccc(C#N)c1	O	199.2
CC(=O)CNS(=O)(=O)c1cccc(C#[NH+])c1	N	192.1

CC(=O)CNS(=O)(=O)c1cccc(C(=O)O)c1

ion formed	atom	proton affinity (kcal/mol)
CC(=[OH+])CNS(=O)(=O)c1cccc(C(=O)O)c1	O	203.5
CC(=O)CNS(=O)(=[OH+])c1cccc(C(=O)O)c1	O	203.1
CC(=O)CNS(=O)(=O)c1cccc(C(O)=[OH+])c1	O	202.5
CC(=O)CNS(=O)(=O)c1cccc(C(=O)[OH2+])c1	O	186.6

CC(=O)CNS(=O)(=O)c1cccc(C(F)(F)F)c1

ion formed	atom	proton affinity (kcal/mol)
CC(=[OH+])CNS(=O)(=O)c1cccc(C(F)(F)F)c1	O	202.0

CC(=O)CNS(=O)(=O)c1cccc(C2CC2)c1

ion formed	atom	proton affinity (kcal/mol)
CC(=[OH+])CNS(=O)(=O)c1cccc(C2CC2)c1	O	208.4
CC(=O)CNS(=O)(=[OH+])c1cccc(C2CC2)c1	O	207.2

CC(=O)CNS(=O)(=O)c1cccc(Cl)c1

ion formed	atom	proton affinity (kcal/mol)
CC(=[OH+])CNS(=O)(=O)c1cccc(Cl)c1	O	203.8
CC(=O)CNS(=O)(=[OH+])c1cccc(Cl)c1	O	203.4

CC(=O)CNS(=O)(=O)c1cccc(N)c1

ion formed	atom	proton affinity (kcal/mol)
CC(=O)CNS(=O)(=[OH+])c1cccc(N)c1	O	209.1
CC(=[OH+])CNS(=O)(=O)c1cccc(N)c1	O	208.8
CC(=O)CNS(=O)(=O)c1cccc([NH3+])c1	N	207.5

CC(=O)CNS(=O)(=O)c1cccc(O)c1

ion formed	atom	proton affinity (kcal/mol)
CC(=[OH+])CNS(=O)(=O)c1cccc(O)c1	O	207.1
CC(=O)CNS(=O)(=[OH+])c1cccc(O)c1	O	207.1
CC(=O)CNS(=O)(=O)c1cccc([OH2+])c1	O	179.3

CC(=O)CNS(=O)(=O)c1cccc(OC(C)=O)c1

ion formed	atom	proton affinity (kcal/mol)
CC(=O)CNS(=O)(=[OH+])c1cccc(OC(C)=O)c1	O	204.8
CC(=O)CNS(=O)(=O)c1cccc(OC(C)=[OH+])c1	O	198.3
CC(=O)CNS(=O)(=O)c1cccc([OH+]C(C)=O)c1	O	177.6

CC(=O)CNS(=O)(=O)c1cccc(S(C)(=O)=O)c1

ion formed	atom	proton affinity (kcal/mol)
CC(=O)CNS(=O)(=O)c1cccc(S(C)(=O)=[OH+])c1	O	203.5
CC(=[OH+])CNS(=O)(=O)c1cccc(S(C)(=O)=O)c1	O	202.9
CC(=O)CNS(=O)(=[OH+])c1cccc(S(C)(=O)=O)c1	O	200.3

CC(=O)CNS(=O)(=O)c1cccc([N+](=O)[O-])c1

ion formed	atom	proton affinity (kcal/mol)
CC(=[OH+])CNS(=O)(=O)c1cccc([N+](=O)[O-])c1	O	199.1
CC(=O)CNS(=O)(=[OH+])c1cccc([N+](=O)[O-])c1	O	198.5

CC(=O)NCNS(=O)(=O)c1cccc(C(=O)O)c1

ion formed	atom	proton affinity (kcal/mol)
CC(=[OH+])NCNS(=O)(=O)c1cccc(C(=O)O)c1	O	216.5

CC(=O)NCNS(=O)(=O)c1cccc(C(C)=O)c1

ion formed	atom	proton affinity (kcal/mol)
CC(=O)c1cccc(S(=O)(=O)NCNC(C)=[OH+])c1	O	219.3
CC(=O)NCNS(=O)(=O)c1cccc(C(C)=[OH+])c1	O	216.3